Computed enthalpies of isomers (gas phase, 298.15 K, from a machine-learned potential, ±0.3 kcal/mol):

C7H15ClOS:

isomer	enthalpy above the lowest of these (kcal/mol)
CC(C)CC[C@@H](Cl)[S@](C)=O	0.8
C[S@@](=O)[C@H](Cl)CC(C)(C)C	0.0

C11H9F3O2:

isomer	enthalpy above the lowest of these (kcal/mol)
O=C(/C=C\c1ccccc1)OCC(F)(F)F	5.4
O=C(/C=C/c1ccccc1)OCC(F)(F)F	0.0

C12H13ClOS:

isomer	enthalpy above the lowest of these (kcal/mol)
C=C[C@@H](Cl)S/C=C\c1ccc(OC)cc1	0.7
C=C[C@@H](Cl)S/C=C/c1ccc(OC)cc1	0.0